Computed positions (Å), a relaxed molecule. Atoms in the order of the SMILES, hydrogens last

N#Cc1ccc(/C=C\C(O)O)cc1:

N1: at (-4.857, -1.661, 1.643)
C2: at (-3.851, -1.389, 1.135)
C3: at (-2.608, -1.051, 0.505)
C4: at (-1.444, -0.947, 1.267)
C5: at (-0.242, -0.620, 0.657)
C6: at (-0.184, -0.387, -0.722)
C7: at (1.060, -0.037, -1.422)
C8: at (2.076, 0.705, -0.966)
C9: at (2.161, 1.372, 0.372)
O10: at (2.707, 0.540, 1.374)
O11: at (2.950, 2.516, 0.180)
C12: at (-1.356, -0.520, -1.476)
C13: at (-2.562, -0.840, -0.875)
H14: at (-1.485, -1.132, 2.330)
H15: at (0.660, -0.576, 1.249)
H16: at (1.130, -0.401, -2.441)
H17: at (2.923, 0.893, -1.615)
H18: at (1.172, 1.636, 0.748)
H19: at (3.548, 0.206, 1.048)
H20: at (2.983, 2.990, 1.015)
H21: at (-1.318, -0.361, -2.545)
H22: at (-3.464, -0.933, -1.461)

Bonds of each atom but hydrogen, with their lengths:
N1: C2 1.159
C2: N1 1.159, C3 1.434
C3: C2 1.434, C4 1.395, C13 1.397
C4: C3 1.395, C5 1.387, H14 1.080
C5: C4 1.387, C6 1.400, H15 1.080
C6: C5 1.400, C7 1.470, C12 1.400
C7: C6 1.470, C8 1.338, H16 1.084
C8: C7 1.338, C9 1.497, H17 1.083
C9: C8 1.497, O10 1.412, O11 1.403, H18 1.091
O10: C9 1.412, H19 0.962
O11: C9 1.403, H20 0.961
C12: C6 1.400, C13 1.385, H21 1.081
C13: C3 1.397, C12 1.385, H22 1.080

Angles: N1–C2–C3 180°, C2–C3–C4 120°, C2–C3–C13 120°, C4–C3–C13 120°, C3–C4–C5 120°, C4–C5–C6 121°, C5–C6–C7 123°, C5–C6–C12 119°, C7–C6–C12 118°, C6–C7–C8 128°, C7–C8–C9 126°, C8–C9–O10 113°, C8–C9–O11 106°, O10–C9–O11 111°, C6–C12–C13 121°, C3–C13–C12 119°

C7=C8 Z: C6 and C9 on the same side